**Geometry, calculated (isolated molecules, Å, at the energy minimum)**

19
C5H10N2O2
H 1.2784 1.6323 2.2945
C 0.4031 -0.2906 0.5891
H 0.0239 1.4711 3.5320
H -0.0665 1.6018 -2.9883
C -0.5389 -0.3138 -2.5149
H -0.6808 -2.3028 -1.7944
H -1.2949 -1.3631 0.2463
H -0.3914 2.0446 1.9162
C -0.1304 -1.4062 -1.5298
C 0.2426 1.3559 2.4726
H -1.0380 -0.3697 2.1816
H 0.6144 -0.7606 2.6262
O -1.4455 -0.4783 -3.3100
H 0.9398 -1.5934 -1.6100
N 0.1942 0.8171 -2.4201
O 1.4285 0.1895 0.1201
N -0.4255 -1.0612 -0.1522
C 0.0027 -0.0802 2.0308
H 0.8843 0.9077 -1.6896

Structure: CCC(=O)NCC(N)=O

22
C7H13NO
H -0.5459 -2.4457 2.7568
C 0.6421 -2.1720 0.9854
C 0.3870 2.4904 -0.0029
H 1.3369 2.9243 0.2684
C -0.3538 3.0998 -1.1622
C -0.5810 0.5359 -1.3851
H 1.0169 -2.7534 0.1416
H 0.0954 3.9397 -1.6689
H -1.4324 3.1249 -1.1075
H 1.5115 -1.7498 1.4941
H -0.9843 -3.5239 1.4381
N 0.0244 -0.6488 -0.8043
H 1.1979 1.7173 -1.9076
H -0.8448 0.3155 -2.4201
H 0.7299 -1.1407 -1.3211
C 0.2973 1.7541 -1.3080
O -0.9619 -0.4046 1.2179
H -1.5017 0.7153 -0.8320
C -0.1799 -0.9977 0.4932
H -0.1955 2.0956 0.8158
C -0.1464 -3.0484 1.9456
H 0.4881 -3.8278 2.3629

Structure: CCC(=O)NCC1CC1

23
C6H14N2O
H -2.8433 -1.4891 2.2778
C -2.2543 -0.4521 0.4738
H 2.4873 -0.9815 -2.1807
H 2.6395 0.7154 -2.6426
N 0.1188 -0.7953 0.0603
H 2.1973 2.4380 -1.0224
O -0.5065 0.5449 1.7751
H 1.0317 0.0142 -2.4228
H 2.0523 -1.5381 0.0669
H 0.5634 1.8137 -0.7348
C -3.1301 -0.6068 1.7076
H -2.3258 -1.3287 -0.1719
C 1.6171 1.7282 -0.4349
H -0.2089 -1.3838 -0.6832
H -2.5872 0.4062 -0.1138
C 2.0642 0.0132 -2.0416
H 1.6899 1.9911 0.6174
C -0.8100 -0.1833 0.8466
H -4.1769 -0.7051 1.4274
H -3.0163 0.2599 2.3531
C 1.5515 -0.5847 0.2290
N 2.1515 0.3931 -0.6453
H 1.6946 -0.2695 1.2588

Structure: CCC(=O)NCN(C)C

25
C10H13NO
C 1.1916 -0.6087 -1.5237
H 1.9976 -3.1919 -1.5558
C 0.7981 -1.6854 -2.5130
C 0.9788 -3.0731 -1.9147
N 0.3479 0.4546 -1.4498
H 0.8451 -0.3851 1.3614
C -1.6855 1.0395 3.1224
H -0.5371 0.3914 -1.9191
C -0.2228 1.3763 0.7659
C -0.6755 0.1390 2.7902
H 0.7735 -3.8422 -2.6566
C 0.0535 0.3063 1.6207
H 0.3046 -3.2227 -1.0722
C -1.9625 2.1069 2.2788
H -2.2491 0.9095 4.0355
H 1.6295 1.5535 -0.3009
H -2.7429 2.8107 2.5320
C 0.5617 1.5411 -0.5108
H -0.2265 -1.5366 -2.8565
H 1.4491 -1.5661 -3.3808
H -0.4535 -0.6899 3.4475
H 0.2942 2.4806 -0.9935
C -1.2328 2.2715 1.1038
O 2.2117 -0.6845 -0.8583
H -1.4486 3.1054 0.4477

Structure: CCC(=O)NCc1ccccc1

18
C5H11NO
O -1.6312 -0.4362 0.3734
H 0.8145 1.0772 1.6193
C -0.4725 -0.1804 0.6575
H 1.3006 -2.1604 -1.5272
H -0.4359 -1.9245 -1.3922
C -1.1793 1.7487 1.9660
N -0.1499 0.8836 1.4315
H -0.7168 2.4793 2.6229
H 1.5782 0.2752 -2.0934
C 0.6186 -0.2322 -2.2036
H -1.7067 2.2663 1.1665
H 0.6933 -1.9284 0.8209
H -1.9074 1.1671 2.5266
H -0.1714 0.4863 -1.9852
C 0.6856 -1.0381 0.1897
H 1.6345 -0.5201 0.3462
C 0.5287 -1.4329 -1.2733
H 0.5171 -0.5306 -3.2455

Structure: CCCC(=O)NC